Isomers of C5H10N2S (calculated, isolated molecules, 298.15 K, ±0.18 kcal/mol)

isomer,relative enthalpy (kcal/mol)
NN[C@@H]1C[C@@H]2SC[C@@H]21,0.3
NN[C@@H]1C[C@@H]2SC[C@H]21,35.4
NN[C@@H]1C[C@H]2SC[C@@H]12,0.0